**Computed bonds broken and formed (isolated molecules, 298.15 K, bond dissociation enthalpies in kJ/mol, ±2 kJ/mol)**

ON=Cc1ccno1 + OO (hydrogen peroxide) → O (water) + ON=Cc1cc(O)no1: ΔH -287.9 kJ/mol
  broken: H-C in ON=Cc1ccno1 491.0, O-O in OO (hydrogen peroxide) 209.5
  formed: H-O in O (water) 496.4, C-O in ON=Cc1cc(O)no1 492.0